**Bonds broken and formed, computed (gas phase, 298.15 K, bond dissociation enthalpies in kcal/mol, machine-learned potential, ±0.5 kcal/mol)**

C#CCC(C)SC + CCl → CC#CCC(C)SC + Cl
Broken: C-H in C#CCC(C)SC 133.2, C-Cl in CCl 83.6
Formed: C-C in CC#CCC(C)SC 125.3, H-Cl in Cl 103.0
ΔH = 216.8 - 228.3 = -11.5 kcal/mol

C#CCC(C)[N+](=O)[O-] + N → CN + C#CCC[N+](=O)[O-]
Broken: C-C in C#CCC(C)[N+](=O)[O-] 89.1, N-H in N 107.2
Formed: C-N in CN 84.2, C-H in C#CCC[N+](=O)[O-] 97.1
ΔH = 196.3 - 181.3 = 15.0 kcal/mol

C=CC(C)CBr + C → C=CC(C)C + CBr
Broken: C-C in C=CC(C)CBr 74.1, C-H in C 104.7
Formed: C-C in C=CC(C)C 74.0, C-H in CBr 100.6
ΔH = 178.8 - 174.6 = 4.2 kcal/mol

C=CC(C)CC(=O)O + ClCl → Cl + C=CC(C)(Cl)CC(=O)O
Broken: H-C in C=CC(C)CC(=O)O 84.0, Cl-Cl in ClCl 57.8
Formed: H-Cl in Cl 103.0, C-Cl in C=CC(C)(Cl)CC(=O)O 69.0
ΔH = 141.8 - 172.0 = -30.2 kcal/mol